Calculated positions (pm), relaxed molecules. Atoms in no particular order

14
C3H7O3P
H 166.7 -4.7 270.8
H -140.1 -242.6 -135.4
H 169.5 -18.7 14.9
H 190.9 155.1 203.3
C 119.7 72.8 210.2
P -59.4 -45.7 -141.8
C -34.6 19.7 20.4
H 30.5 108.0 261.5
O -135.4 74.4 -211.8
O 59.8 -98.2 -207.9
H -120.4 58.0 74.5
C 87.6 20.6 74.2
H -158.6 55.3 -303.1
O -176.4 -153.9 -129.9

Bonds of each atom but hydrogen, with their lengths:
C5: H1 109.0, H4 109.0, H8 108.8, C12 149.2
P6: C7 176.6, O9 158.4, O10 146.1, O14 159.8
C7: P6 176.6, H11 108.4, C12 133.5
O9: P6 158.4, H13 96.1
O10: P6 146.1
C12: H3 108.5, C5 149.2, C7 133.5
O14: H2 96.0, P6 159.8

Double bonds: P6=O10, C7=C12

C12=C7 E: C5 and P6 on opposite sides

SMILES: C/C=C/P(=O)(O)O

Atoms in the order of the SMILES: C5, C12, C7, P6, O10, O14, O9

---

26
C10H10F3NOS
C -189.7 252.5 -140.3
F 426.9 43.9 -54.7
C 164.7 -195.7 -8.9
O -228.5 209.7 118.0
H -93.6 203.0 -129.0
C 238.2 -79.6 12.8
H -7.0 117.8 138.5
C 385.2 -77.5 -16.9
N -253.9 -84.0 -20.4
C 42.0 30.3 97.9
H 212.6 -283.0 -50.9
C -180.3 -87.6 106.8
C 177.4 33.3 66.6
H -206.1 -5.4 173.0
C -32.7 -85.4 76.3
H -179.7 359.8 -125.6
H -233.5 232.2 -237.8
H -350.2 18.4 -166.4
F 457.9 -111.5 90.5
H -28.1 -287.9 5.7
S -300.6 194.3 -10.5
C -297.8 22.8 -70.7
H -206.2 -182.2 153.8
H 235.3 122.9 83.5
F 417.9 -163.0 -114.5
C 29.7 -198.2 22.9

Bonds of each atom but hydrogen, with their lengths:
C1: H5 108.7, H16 108.8, H17 108.8, S21 180.4
F2: C8 133.8
C3: C6 139.1, H11 108.1, C26 138.7
O4: S21 148.1
C6: C3 139.1, C8 150.0, C13 139.1
C8: F2 133.8, C6 150.0, F19 134.1, F25 133.8
N9: C12 147.0, C22 126.0
C10: H7 108.2, C13 139.0, C15 139.4
C12: N9 147.0, H14 108.7, C15 150.7, H23 108.8
C13: C6 139.1, C10 139.0, H24 108.0
C15: C10 139.4, C12 150.7, C26 139.5
F19: C8 134.1
S21: C1 180.4, O4 148.1, C22 181.8
C22: N9 126.0, H18 109.2, S21 181.8
F25: C8 133.8
C26: C3 138.7, C15 139.5, H20 108.1

Double bonds: O4=S21, N9=C22
Aromatic bonds: C3:C6, C3:C26, C6:C13, C10:C13, C10:C15, C15:C26

C22=N9 Z: S21 and C12 on the same side

SMILES: C[S@](=O)/C=N\Cc1ccc(C(F)(F)F)cc1

Atoms in the order of the SMILES: C1, S21, O4, C22, N9, C12, C15, C26, C3, C6, C8, F19, F2, F25, C13, C10

---

16
C6H8O2
O -2.4 -148.8 -275.5
H -132.1 -257.4 16.3
C 14.2 -106.5 -31.7
C 106.2 2.8 18.0
C -28.6 216.9 -29.3
H -1.9 -241.1 134.3
H -129.5 -120.0 127.3
C -67.4 -186.1 66.8
H 167.8 -35.4 99.3
H 170.9 38.2 -62.3
C 4.9 -128.9 -160.8
H -105.8 279.2 14.9
H 54.8 279.8 -60.9
O -5.9 124.1 189.3
H -66.7 166.3 -117.8
C 21.6 117.1 71.7

Bonds of each atom but hydrogen, with their lengths:
O1: C11 116.6
C3: C4 151.3, C8 150.7, C11 131.4
C4: C3 151.3, H9 108.9, H10 109.0, C16 152.0
C5: H12 108.6, H13 109.1, H15 108.8, C16 150.6
C8: H2 108.7, C3 150.7, H6 109.0, H7 109.0
C11: O1 116.6, C3 131.4
O14: C16 121.0
C16: C4 152.0, C5 150.6, O14 121.0

Double bonds: O1=C11, C3=C11, O14=C16

SMILES: CC(=O)CC(C)=C=O

Atoms in the order of the SMILES: C5, C16, O14, C4, C3, C8, C11, O1